# Bond lengths and angles (calculated, gas phase, atoms numbered as in the SMILES, hydrogens last)

## Cc1coc(N(C)[C@H]2CCC[C@H]3c4nonc4O[C@@H]3C2)n1

| bond | length (Å) |
| --- | --- |
| C1-C2 | 1.485 |
| C2:C3 | 1.346 |
| C3:O4 | 1.387 |
| O4:C5 | 1.348 |
| C5-N6 | 1.364 |
| N6-C7 | 1.453 |
| N6-C8 | 1.464 |
| C8-C9 | 1.534 |
| C9-C10 | 1.532 |
| C10-C11 | 1.527 |
| C11-C12 | 1.524 |
| C12-C13 | 1.492 |
| C13:N14 | 1.292 |
| N14:O15 | 1.390 |
| O15:N16 | 1.403 |
| N16:C17 | 1.293 |
| C17-O18 | 1.337 |
| O18-C19 | 1.472 |
| C19-C20 | 1.507 |
| C5:N21 | 1.299 |
| N21:C2 | 1.399 |
| C20-C8 | 1.537 |
| C19-C12 | 1.558 |
| C17:C13 | 1.407 |

| angle | value (degrees) |
| --- | --- |
| C1-C2-C3 | 129.8 |
| C1-C2-N21 | 121.2 |
| C3-C2-N21 | 109.1 |
| C2-C3-O4 | 108.2 |
| C3-O4-C5 | 103.7 |
| O4-C5-N6 | 117.1 |
| O4-C5-N21 | 115.2 |
| N6-C5-N21 | 127.6 |
| C5-N6-C7 | 117.5 |
| C5-N6-C8 | 115.0 |
| C7-N6-C8 | 118.5 |
| N6-C8-C9 | 110.8 |
| N6-C8-C20 | 110.5 |
| C9-C8-C20 | 115.2 |

## Cc1coc(N(C)[C@H]2CCC[C@@H]3c4nonc4O[C@H]3C2)n1

| bond | length (Å) |
| --- | --- |
| C1-C2 | 1.485 |
| C2:C3 | 1.345 |
| C3:O4 | 1.386 |
| O4:C5 | 1.350 |
| C5-N6 | 1.364 |
| N6-C7 | 1.454 |
| N6-C8 | 1.468 |
| C8-C9 | 1.538 |
| C9-C10 | 1.532 |
| C10-C11 | 1.533 |
| C11-C12 | 1.524 |
| C12-C13 | 1.490 |
| C13:N14 | 1.292 |
| N14:O15 | 1.392 |
| O15:N16 | 1.404 |
| N16:C17 | 1.292 |
| C17-O18 | 1.336 |
| O18-C19 | 1.472 |
| C19-C20 | 1.507 |
| C5:N21 | 1.300 |
| N21:C2 | 1.399 |
| C20-C8 | 1.533 |
| C19-C12 | 1.557 |
| C17:C13 | 1.407 |

| angle | value (degrees) |
| --- | --- |
| C1-C2-C3 | 129.9 |
| C1-C2-N21 | 121.1 |
| C3-C2-N21 | 109.0 |
| C2-C3-O4 | 108.2 |
| C3-O4-C5 | 103.9 |
| O4-C5-N6 | 116.8 |
| O4-C5-N21 | 114.8 |
| N6-C5-N21 | 128.3 |
| C5-N6-C7 | 117.4 |
| C5-N6-C8 | 117.8 |
| C7-N6-C8 | 116.2 |
| N6-C8-C9 | 111.6 |
| N6-C8-C20 | 109.0 |
| C9-C8-C20 | 117.4 |

## Cc1coc(N(C)[C@H]2CCC[C@@H]3c4nonc4O[C@@H]3C2)n1

| bond | length (Å) |
| --- | --- |
| C1-C2 | 1.484 |
| C2:C3 | 1.345 |
| C3:O4 | 1.386 |
| O4:C5 | 1.349 |
| C5-N6 | 1.362 |
| N6-C7 | 1.454 |
| N6-C8 | 1.468 |
| C8-C9 | 1.533 |
| C9-C10 | 1.528 |
| C10-C11 | 1.527 |
| C11-C12 | 1.525 |
| C12-C13 | 1.490 |
| C13:N14 | 1.292 |
| N14:O15 | 1.389 |
| O15:N16 | 1.405 |
| N16:C17 | 1.294 |
| C17-O18 | 1.331 |
| O18-C19 | 1.481 |
| C19-C20 | 1.516 |
| C5:N21 | 1.300 |
| N21:C2 | 1.399 |
| C20-C8 | 1.548 |
| C19-C12 | 1.577 |
| C17:C13 | 1.405 |

| angle | value (degrees) |
| --- | --- |
| C1-C2-C3 | 129.9 |
| C1-C2-N21 | 121.1 |
| C3-C2-N21 | 109.0 |
| C2-C3-O4 | 108.2 |
| C3-O4-C5 | 103.8 |
| O4-C5-N6 | 117.1 |
| O4-C5-N21 | 114.9 |
| N6-C5-N21 | 127.9 |
| C5-N6-C7 | 117.5 |
| C5-N6-C8 | 117.7 |
| C7-N6-C8 | 116.1 |
| N6-C8-C9 | 112.4 |
| N6-C8-C20 | 110.9 |
| C9-C8-C20 | 114.6 |

## Cc1coc(S(=O)(=O)c2c(C#N)cnnc2C(F)F)c1F

| bond | length (Å) |
| --- | --- |
| C1-C2 | 1.490 |
| C2:C3 | 1.360 |
| C3:O4 | 1.356 |
| O4:C5 | 1.363 |
| C5-S6 | 1.724 |
| S6=O7 | 1.422 |
| S6=O8 | 1.424 |
| S6-C9 | 1.798 |
| C9:C10 | 1.387 |
| C10-C11 | 1.434 |
| C11#N12 | 1.158 |
| C10:C13 | 1.401 |
| C13:N14 | 1.322 |
| N14:N15 | 1.329 |
| N15:C16 | 1.329 |
| C16-C17 | 1.524 |
| C17-F18 | 1.340 |
| C17-F19 | 1.358 |
| C5:C20 | 1.364 |
| C20-F21 | 1.311 |
| C20:C2 | 1.422 |
| C16:C9 | 1.408 |

| angle | value (degrees) |
| --- | --- |
| C1-C2-C3 | 129.5 |
| C1-C2-C20 | 126.5 |
| C3-C2-C20 | 104.0 |
| C2-C3-O4 | 112.3 |
| C3-O4-C5 | 106.3 |
| O4-C5-S6 | 118.4 |
| O4-C5-C20 | 109.2 |
| S6-C5-C20 | 132.3 |
| C5-S6-O7 | 106.9 |
| C5-S6-O8 | 108.1 |
| C5-S6-C9 | 103.5 |
| O7-S6-O8 | 122.8 |
| O7-S6-C9 | 107.6 |
| O8-S6-C9 | 106.3 |

## Cc1cocc1NC(=O)Nc1cccc2ccccc12

| bond | length (Å) |
| --- | --- |
| C1-C2 | 1.492 |
| C2:C3 | 1.355 |
| C3:O4 | 1.355 |
| O4:C5 | 1.366 |
| C5:C6 | 1.358 |
| C6-N7 | 1.394 |
| N7-C8 | 1.363 |
| C8=O9 | 1.216 |
| C8-N10 | 1.390 |
| N10-C11 | 1.418 |
| C11:C12 | 1.374 |
| C12:C13 | 1.410 |
| C13:C14 | 1.370 |
| C14:C15 | 1.416 |
| C15:C16 | 1.418 |
| C16:C17 | 1.370 |
| C17:C18 | 1.413 |
| C18:C19 | 1.371 |
| C19:C20 | 1.419 |
| C6:C2 | 1.436 |
| C20:C11 | 1.427 |
| C20:C15 | 1.421 |

| angle | value (degrees) |
| --- | --- |
| C1-C2-C3 | 128.9 |
| C1-C2-C6 | 126.2 |
| C3-C2-C6 | 104.9 |
| C2-C3-O4 | 111.4 |
| C3-O4-C5 | 107.1 |
| O4-C5-C6 | 109.2 |
| C5-C6-N7 | 130.2 |
| C5-C6-C2 | 107.4 |
| N7-C6-C2 | 122.4 |
| C6-N7-C8 | 123.6 |
| N7-C8-O9 | 123.5 |
| N7-C8-N10 | 115.1 |
| O9-C8-N10 | 121.4 |
| C8-N10-C11 | 124.8 |

## Cc1cocc1[Si](C)(C)C

| bond | length (Å) |
| --- | --- |
| C1-C2 | 1.493 |
| C2:C3 | 1.354 |
| C3:O4 | 1.363 |
| O4:C5 | 1.357 |
| C5:C6 | 1.361 |
| C6-Si7 | 1.857 |
| Si7-C8 | 1.868 |
| Si7-C9 | 1.868 |
| Si7-C10 | 1.867 |
| C6:C2 | 1.451 |

| angle | value (degrees) |
| --- | --- |
| C1-C2-C3 | 126.5 |
| C1-C2-C6 | 127.2 |
| C3-C2-C6 | 106.2 |
| C2-C3-O4 | 111.2 |
| C3-O4-C5 | 105.8 |
| O4-C5-C6 | 112.2 |
| C5-C6-Si7 | 125.4 |
| C5-C6-C2 | 104.5 |
| Si7-C6-C2 | 130.1 |
| C6-Si7-C8 | 109.9 |
| C6-Si7-C9 | 110.1 |
| C6-Si7-C10 | 108.1 |
| C8-Si7-C9 | 109.2 |
| C8-Si7-C10 | 109.7 |